Bonds broken and formed (computed, gas phase, 298.15 K, bond dissociation enthalpies in kJ/mol, ±2 kJ/mol):

Nc1ccccn1 + OO → Nc1cc(O)ccn1 + O; broken C-H in Nc1ccccn1 468.5, O-O in OO 209.5; formed C-O in Nc1cc(O)ccn1 471.6, H-O in O 496.4; ΔH 678.0 - 968.0 = -290.0 kJ/mol